Bond lengths and angles (calculated, isolated molecules, atoms numbered as in the SMILES, hydrogens last)

N#C/C=C/C=C\C=C/CF:

bond	length (Å)
N1#C2	1.159
C2-C3	1.426
C3=C4	1.347
C4-C5	1.444
C5=C6	1.352
C6-C7	1.449
C7=C8	1.343
C8-C9	1.489
C9-F10	1.390

angle	value (degrees)
N1-C2-C3	179.2
C2-C3-C4	121.9
C3-C4-C5	122.2
C4-C5-C6	125.8
C5-C6-C7	125.7
C6-C7-C8	125.6
C7-C8-C9	126.7
C8-C9-F10	109.0

CC[C@H]1CCC=C[C@H]1P(C)C:

bond	length (Å)
C1-C2	1.522
C2-C3	1.526
C3-C4	1.526
C4-C5	1.526
C5-C6	1.500
C6=C7	1.336
C7-C8	1.497
C8-P9	1.881
P9-C10	1.838
P9-C11	1.840
C8-C3	1.539

angle	value (degrees)
C1-C2-C3	113.9
C2-C3-C4	111.4
C2-C3-C8	114.5
C4-C3-C8	110.0
C3-C4-C5	111.4
C4-C5-C6	112.2
C5-C6-C7	123.6
C6-C7-C8	123.7
C7-C8-P9	113.2
C7-C8-C3	110.6
P9-C8-C3	114.4
C8-P9-C10	104.1
C8-P9-C11	98.6
C10-P9-C11	98.4

CC[C@H]1CCC=C[C@@H]1P(C)C:

bond	length (Å)
C1-C2	1.523
C2-C3	1.531
C3-C4	1.531
C4-C5	1.524
C5-C6	1.499
C6=C7	1.336
C7-C8	1.501
C8-P9	1.864
P9-C10	1.840
P9-C11	1.838
C8-C3	1.537

angle	value (degrees)
C1-C2-C3	113.8
C2-C3-C4	113.1
C2-C3-C8	110.3
C4-C3-C8	109.3
C3-C4-C5	111.7
C4-C5-C6	111.5
C5-C6-C7	123.2
C6-C7-C8	124.0
C7-C8-P9	110.7
C7-C8-C3	111.7
P9-C8-C3	110.8
C8-P9-C10	98.9
C8-P9-C11	99.9
C10-P9-C11	98.1

CCc1cc(Cl)c2ccc(C(=O)O/C=N\O)cc2c1:

bond	length (Å)
C1-C2	1.528
C2-C3	1.503
C3:C4	1.417
C4:C5	1.369
C5-Cl6	1.732
C5:C7	1.420
C7:C8	1.417
C8:C9	1.368
C9:C10	1.415
C10-C11	1.478
C11=O12	1.200
C11-O13	1.371
O13-C14	1.362
C14=N15	1.269
N15-O16	1.398
C10:C17	1.375
C17:C18	1.414
C18:C19	1.417
C19:C3	1.371
C18:C7	1.420

angle	value (degrees)
C1-C2-C3	112.0
C2-C3-C4	119.3
C2-C3-C19	122.0
C4-C3-C19	118.7
C3-C4-C5	120.9
C4-C5-Cl6	118.7
C4-C5-C7	121.8
Cl6-C5-C7	119.5
C5-C7-C8	123.6
C5-C7-C18	117.0
C8-C7-C18	119.4
C7-C8-C9	120.5
C8-C9-C10	120.1
C9-C10-C11	117.8

COCC[C@H](O)[C@H](O)C(F)F:

bond	length (Å)
C1-O2	1.412
O2-C3	1.419
C3-C4	1.515
C4-C5	1.523
C5-O6	1.422
C5-C7	1.527
C7-O8	1.408
C7-C9	1.509
C9-F10	1.363
C9-F11	1.352

angle	value (degrees)
C1-O2-C3	112.0
O2-C3-C4	109.3
C3-C4-C5	112.8
C4-C5-O6	111.7
C4-C5-C7	113.8
O6-C5-C7	103.5
C5-C7-O8	110.8
C5-C7-C9	113.6
O8-C7-C9	106.1
C7-C9-F10	109.7
C7-C9-F11	110.1
F10-C9-F11	107.1

COCC[C@H](O)[C@@H](O)C(F)F:

bond	length (Å)
C1-O2	1.412
O2-C3	1.420
C3-C4	1.514
C4-C5	1.521
C5-O6	1.424
C5-C7	1.523
C7-O8	1.407
C7-C9	1.518
C9-F10	1.353
C9-F11	1.364

angle	value (degrees)
C1-O2-C3	111.9
O2-C3-C4	109.1
C3-C4-C5	112.8
C4-C5-O6	111.9
C4-C5-C7	111.9
O6-C5-C7	104.8
C5-C7-O8	110.7
C5-C7-C9	110.8
O8-C7-C9	109.7
C7-C9-F10	109.9
C7-C9-F11	109.3
F10-C9-F11	107.0